Reaction enthalpies from bond strengths (computed, gas phase, 298.15 K, bond dissociation enthalpies in kcal/mol, ±0.6 kcal/mol):

O=C(O)C1CC([N+](=O)[O-])C(=O)O1 + F -> O=C1OC(F)CC1[N+](=O)[O-] + O=CO; broken C-C in O=C(O)C1CC([N+](=O)[O-])C(=O)O1 87.7, F-H in F 136.3; formed C-F in O=C1OC(F)CC1[N+](=O)[O-] 117.5, C-H in O=CO 98.4; ΔH 224.0 - 215.9 = 8.1 kcal/mol